**Calculated enthalpies of homolysis (isolated molecules, 298.15 K, ±0.5 kcal/mol)**

**CC(C)CC#CCC=O**

| bond | radicals formed | enthalpy of homolysis (kcal/mol) |
| --- | --- | --- |
| C-C | [CH2]C(C)C + [C]#CCC=O | 126.1 |
| C-C | [C]#CCC(C)C + [CH2]C=O | 116.2 |
| C-H | [CH2]C(C)CC#CCC=O + [H] | 101.9 |
| C-H | C[C](C)CC#CCC=O + [H] | 97.9 |
| C-C | [CH3] + C[CH]CC#CCC=O | 89.9 |
| C-H | CC(C)[CH]C#CCC=O + [H] | 89.7 |
| C-H | CC(C)CC#CC[C]=O + [H] | 89.6 |
| C-H | CC(C)CC#C[CH]C=O + [H] | 81.6 |
| C-C | C[CH]C + [CH2]C#CCC=O | 77.7 |
| C-C | [CH2]C#CCC(C)C + [CH]=O | 71.0 |

**CC(CCl)C(N)=O**

| bond | radicals formed | enthalpy of homolysis (kcal/mol) |
| --- | --- | --- |
| N-H | CC(CCl)C([NH])=O + [H] | 112.6 |
| C-H | [CH2]C(CCl)C(N)=O + [H] | 102.1 |
| C-N | CC([C]=O)CCl + [NH2] | 99.5 |
| C-H | CC([CH]Cl)C(N)=O + [H] | 97.8 |
| C-H | C[C](CCl)C(N)=O + [H] | 92.2 |
| C-Cl | [CH2]C(C)C(N)=O + [Cl] | 85.8 |
| C-C | [CH3] + NC(=O)[CH]CCl | 85.0 |
| C-C | C[CH]CCl + N[C]=O | 84.5 |
| C-C | C[CH]C(N)=O + [CH2]Cl | 82.0 |

**CC(=O)C1NCCC1N**

| bond | radicals formed | enthalpy of homolysis (kcal/mol) |
| --- | --- | --- |
| N-H | CC(=O)C1NCCC1[NH] + [H] | 100.7 |
| C-H | CC(=O)C1NC[CH]C1N + [H] | 98.5 |
| C-H | [CH2]C(=O)C1NCCC1N + [H] | 96.1 |
| N-H | CC(=O)C1[N]CCC1N + [H] | 94.3 |
| C-H | CC(=O)C1N[CH]CC1N + [H] | 91.3 |
| C-H | CC(=O)C1NCC[C]1N + [H] | 91.0 |
| C-N | CC(=O)C1[CH]CCN1 + [NH2] | 85.3 |
| C-C | [CH3] + NC1CCNC1[C]=O | 85.2 |
| C-C | C[C]=O + NC1[CH]NCC1 | 77.7 |
| C-H | CC(=O)[C]1NCCC1N + [H] | 75.3 |